# Conformers (computed, isolated molecules, atoms numbered as in the SMILES, hydrogens last, machine-learned potential, ±0.4 kJ/mol)

## N#C[C@@H]1CCC[C@H]1c1ccccc1

| conformer | shape | ΔE (kJ/mol) |
| --- | --- | --- |
| 1 | C6-C7-C8-C9 -124° | 0.00 |
| 2 | C6-C7-C8-C9 108° | 2.79 |

## C=C(C)N(C(=O)O)C1CCC1

| conformer | shape | ΔE (kJ/mol) |
| --- | --- | --- |
| 1 | C1-C2-N4-C5 119°; C2-N4-C5-O6 8°; N4-C5-O7-H17 180°; C2-N4-C8-C9 -33° | 0.00 |
| 2 | C1-C2-N4-C5 113°; C2-N4-C5-O6 -178°; N4-C5-O7-H17 -180°; C2-N4-C8-C9 -130° | 0.15 |
| 3 | C1-C2-N4-C5 -122°; C2-N4-C5-O6 1°; N4-C5-O7-H17 -179°; C2-N4-C8-C9 127° | 4.20 |

## Fc1ccc(CC[C@@H](Br)c2ccc(F)cc2)cc1

| conformer | shape | ΔE (kJ/mol) |
| --- | --- | --- |
| 1 | C4-C5-C6-C7 76°; C5-C6-C7-C8 59°; C6-C7-C8-Br9 63°; C7-C8-C10-C11 123° | 0.00 |
| 2 | C4-C5-C6-C7 114°; C5-C6-C7-C8 -58°; C6-C7-C8-Br9 178°; C7-C8-C10-C11 130° | 0.26 |
| 3 | C4-C5-C6-C7 -113°; C5-C6-C7-C8 80°; C6-C7-C8-Br9 176°; C7-C8-C10-C11 128° | 3.47 |
| 4 | C4-C5-C6-C7 -95°; C5-C6-C7-C8 -180°; C6-C7-C8-Br9 174°; C7-C8-C10-C11 -55° | 4.61 |
| 5 | C4-C5-C6-C7 93°; C5-C6-C7-C8 -180°; C6-C7-C8-Br9 66°; C7-C8-C10-C11 132° | 5.57 |

## OC[SiH2]OC[SiH3]

| conformer | shape | ΔE (kJ/mol) |
| --- | --- | --- |
| 1 | H7-O1-C2-Si3 -48°; O1-C2-Si3-O4 50°; C2-Si3-O4-C5 -174°; Si3-O4-C5-Si6 -179° | 0.00 |
| 2 | H7-O1-C2-Si3 178°; O1-C2-Si3-O4 63°; C2-Si3-O4-C5 -72°; Si3-O4-C5-Si6 -173° | 0.51 |
| 3 | H7-O1-C2-Si3 48°; O1-C2-Si3-O4 -49°; C2-Si3-O4-C5 165°; Si3-O4-C5-Si6 97° | 2.45 |
| 4 | H7-O1-C2-Si3 178°; O1-C2-Si3-O4 65°; C2-Si3-O4-C5 -70°; Si3-O4-C5-Si6 -106° | 2.62 |
| 5 | H7-O1-C2-Si3 -66°; O1-C2-Si3-O4 -69°; C2-Si3-O4-C5 62°; Si3-O4-C5-Si6 -112° | 4.10 |

16
OC[SiH2]OC[SiH3] conformer 1, 0.00 kJ/mol
O 2.08 1.23 -1.51
C 1.99 1.70 -0.16
Si 0.26 1.47 0.49
O -0.07 -0.10 0.13
C -1.36 -0.67 0.36
Si -1.32 -2.47 -0.16
H 1.68 0.36 -1.54
H 2.72 1.20 0.48
H 2.26 2.76 -0.18
H 0.17 1.70 1.95
H -0.72 2.35 -0.18
H -2.12 -0.12 -0.21
H -1.63 -0.58 1.42
H -0.31 -3.19 0.64
H -2.65 -3.07 0.07
H -0.97 -2.56 -1.59

16
OC[SiH2]OC[SiH3] conformer 2, 0.51 kJ/mol
O 0.68 0.38 -2.30
C -0.49 -0.44 -2.28
Si -0.48 -1.42 -0.68
O -0.57 -0.44 0.64
C 0.55 0.37 1.04
Si 0.13 1.16 2.69
H 0.70 0.86 -3.13
H -1.40 0.17 -2.34
H -0.51 -1.14 -3.12
H 0.75 -2.23 -0.62
H -1.68 -2.27 -0.65
H 0.76 1.12 0.27
H 1.45 -0.25 1.13
H -0.10 0.12 3.70
H -1.08 2.00 2.55
H 1.27 2.01 3.10

16
OC[SiH2]OC[SiH3] conformer 3, 2.45 kJ/mol
O 1.85 -2.47 -0.31
C 1.88 -1.36 -1.22
Si 1.20 0.17 -0.40
O -0.22 -0.35 0.24
C -0.96 0.37 1.22
Si -2.33 1.39 0.41
H 0.97 -2.49 0.08
H 2.93 -1.22 -1.49
H 1.34 -1.60 -2.14
H 0.99 1.26 -1.38
H 2.06 0.67 0.69
H -0.29 1.01 1.81
H -1.39 -0.35 1.92
H -3.23 0.49 -0.33
H -1.72 2.35 -0.53
H -3.08 2.12 1.45

16
OC[SiH2]OC[SiH3] conformer 4, 2.62 kJ/mol
O -0.03 -0.21 2.42
C -0.78 -1.28 1.84
Si -1.19 -0.83 0.07
O 0.15 -0.70 -0.86
C 1.09 0.38 -0.69
Si 0.89 1.60 -2.11
H 0.16 -0.42 3.34
H -0.21 -2.22 1.87
H -1.71 -1.45 2.39
H -1.93 0.45 0.09
H -2.00 -1.90 -0.52
H 0.96 0.87 0.28
H 2.09 -0.05 -0.69
H 1.18 0.93 -3.39
H -0.49 2.11 -2.12
H 1.83 2.73 -1.92